## Reaction enthalpies from bond strengths, calculated (isolated molecules, 298.15 K, bond dissociation enthalpies in kJ/mol, ±3 kJ/mol)

COC(=O)C(CC=O)C(=O)NCC1CC1 + chloromethane, CCl → methane, C + COC(=O)C(CC=O)C(=O)NC(Cl)C1CC1; broken H-C in COC(=O)C(CC=O)C(=O)NCC1CC1 388.9, C-Cl in chloromethane, CCl 349.7; formed H-C in methane, C 438.0, C-Cl in COC(=O)C(CC=O)C(=O)NC(Cl)C1CC1 331.7; ΔH 738.6 - 769.7 = -31.1 kJ/mol

O=Cc1c[nH]c2cc(-c3ccccc3)ccc12 + hydrogen peroxide, OO → formic acid, O=CO + Oc1c[nH]c2cc(-c3ccccc3)ccc12; broken C-C in O=Cc1c[nH]c2cc(-c3ccccc3)ccc12 454.9, O-O in hydrogen peroxide, OO 209.5; formed C-O in formic acid, O=CO 456.8, C-O in Oc1c[nH]c2cc(-c3ccccc3)ccc12 471.9; ΔH 664.4 - 928.7 = -264.3 kJ/mol

CC(C)(C)CCc1cccc(C(N)=O)c1 + chlorine, ClCl → NC(=O)c1cccc(Cl)c1 + CC(C)(C)CCCl; broken C-C in CC(C)(C)CCc1cccc(C(N)=O)c1 430.2, Cl-Cl in chlorine, ClCl 242.0; formed C-Cl in NC(=O)c1cccc(Cl)c1 404.5, C-Cl in CC(C)(C)CCCl 352.2; ΔH 672.2 - 756.7 = -84.5 kJ/mol